**Computed enthalpies of isomers (gas phase, 298.15 K, from a machine-learned potential, ±0.02 eV)**

**C18H30O4S**

isomer,ΔH relative to the lowest isomer listed (eV)
C[C@@H]1CCC[C@@H](S(C)(=O)=O)[C@H]2[C@H]1C[C@H]2O[C@@H]1CC[C@@H]2OCC[C@H]21,0.437
C[C@@H]1CCC[C@@H](S(C)(=O)=O)[C@H]2[C@@H]1C[C@H]2O[C@@H]1CC[C@@H]2OCC[C@@H]21,0.072
C[C@@H]1CCC[C@H](S(C)(=O)=O)[C@@H]2[C@@H]1C[C@@H]2O[C@@H]1CC[C@@H]2OCC[C@@H]21,0.000
C[C@@H]1CCC[C@H](S(C)(=O)=O)[C@@H]2[C@@H]1C[C@@H]2O[C@H]1CC[C@H]2OCC[C@@H]12,0.000

**C10H10Cl2O**

isomer,ΔH relative to the lowest isomer listed (eV)
O=CC[C@@H](CCl)c1ccc(Cl)cc1,0.281
O=C[C@@H](CCl)Cc1ccc(Cl)cc1,0.279
CC(=O)[C@@H](Cl)Cc1ccc(Cl)cc1,0.000